Enthalpies of isomers, computed (gas phase, 298.15 K, ±0.19 kcal/mol)

C11H12

| isomer | enthalpy above the lowest of these (kcal/mol) |
| --- | --- |
| C#CC/C=C/[C@@H]1C[C@H]1CC#C | 0.0 |
| C#CC/C=C/[C@@H]1C[C@@H]1CC#C | 0.2 |
| C#CC/C=C\[C@@H]1C[C@H]1CC#C | 0.5 |
| C#CC/C=C\[C@@H]1C[C@@H]1CC#C | 1.0 |

C7H13NO

| isomer | enthalpy above the lowest of these (kcal/mol) |
| --- | --- |
| C=C(C)CO/C=C/CN | 0.0 |
| C=C(C)CO/C=C\CN | 1.0 |

C6H10N2

| isomer | enthalpy above the lowest of these (kcal/mol) |
| --- | --- |
| N[C@H]1C=C[C@H](N)C=C1 | 0.0 |
| N[C@H]1C=C[C@@H](N)C=C1 | 0.1 |